## Reaction energies, calculated (isolated molecules, 298.15 K, from a machine-learned potential, ±1 kcal/mol)

reaction: ΔH (kcal/mol) | Gibbs energy of reaction (kcal/mol) | log10 K
N#Cc1ccc(CSCOc2ccccc2)cc1 + ClCl (chlorine) = N#Cc1ccc(CSCOc2cccc(Cl)c2)cc1 + Cl (hydrogen chloride): -29.5 | -28.6 | 21.0
N#Cc1ccc(CSCOc2ccccc2)cc1 + O[N+](=O)[O-] (nitric acid) = N#Cc1ccc(CSCOc2ccccc2[N+](=O)[O-])cc1 + O (water): -26.1 | -24.0 | 17.6
N#Cc1ccc(CSCOc2ccccc2)cc1 + C (methane) = CSCOc1ccccc1 + Cc1ccc(C#N)cc1: 4.7 | 0.0 | -0.0
N#Cc1ccc(CSCOc2ccccc2)cc1 + O[N+](=O)[O-] (nitric acid) = N#Cc1ccc(CSCOc2ccc([N+](=O)[O-])cc2)cc1 + O (water): -30.7 | -29.0 | 21.2
N#Cc1ccc(CSCOc2ccccc2)cc1 + ClCl (chlorine) = N#Cc1ccc(C(Cl)SCOc2ccccc2)cc1 + Cl (hydrogen chloride): -25.2 | -24.5 | 18.0
N#Cc1ccc(CSCOc2ccccc2)cc1 + ClCl (chlorine) = N#Cc1ccc(CSC(Cl)Oc2ccccc2)cc1 + Cl (hydrogen chloride): -28.5 | -28.0 | 20.5
N#Cc1ccc(CSCOc2ccccc2)cc1 + O (water) = NC(=O)c1ccc(CSCOc2ccccc2)cc1: -16.8 | -5.7 | 4.1
N#Cc1ccc(CSCOc2ccccc2)cc1 + OO (hydrogen peroxide) = N#Cc1ccc(CS(=O)COc2ccccc2)cc1 + O (water): -48.8 | -47.7 | 34.9